# Enthalpies of homolysis of CSCNC(=O)OCSC (calculated, isolated molecules, 298.15 K, from a machine-learned potential, ±2 kJ/mol)

| bond | radicals formed | enthalpy of homolysis (kJ/mol) |
| --- | --- | --- |
| C-S | methyl radical, [CH3] + CSCOC(=O)NC[S] | 315.5 |
| C-S | C[S] + [CH2]NC(=O)OCSC | 287.1 |
| C-N | [CH2]SC + CSCOC([NH])=O | 378.0 |
| C-N | CSC[NH] + CSCO[C]=O | 429.3 |
| C-O | CSCN[C]=O + CSC[O] | 407.9 |
| C-O | CSCNC([O])=O + [CH2]SC | 344.1 |
| C-S | [CH2]OC(=O)NCSC + C[S] | 304.7 |
| C-S | CSCNC(=O)OC[S] + methyl radical, [CH3] | 308.5 |
| C-H | [CH2]SCNC(=O)OCSC + hydrogen atom, [H] | 395.8 |
| C-H | CS[CH]NC(=O)OCSC + hydrogen atom, [H] | 388.0 |
| N-H | CSC[N]C(=O)OCSC + hydrogen atom, [H] | 449.9 |
| C-H | CS[CH]OC(=O)NCSC + hydrogen atom, [H] | 399.2 |
| C-H | [CH2]SCOC(=O)NCSC + hydrogen atom, [H] | 395.6 |